## Calculated proton affinities of ClCC1COOO1 (isolated molecules, 298.15 K, ±1.8 kJ/mol)

| ion formed | atom | proton affinity (kJ/mol) |
| --- | --- | --- |
| ClCC1CO[OH+]O1 | O | 677 |